Electron affinities of radicals (calculated, gas phase, 298.15 K, machine-learned potential, ±0.02 eV):

| radical | anion | electron affinity (eV) |
| --- | --- | --- |
| CCCOC(=O)[N]CC | CCCOC(=O)[N-]CC | 2.611 |
| CCCOC(=O)[N]CC(C)(C)C | CCCOC(=O)[N-]CC(C)(C)C | 2.702 |